## Conformers (computed, gas phase, atoms numbered as in the SMILES, hydrogens last, ±0.4 kJ/mol)

### CC[C@@H]1CC[C@@H]1C#N

conformer: shape | relative energy (kJ/mol)
1: C1-C2-C3-C4 173° | 0.00
2: C1-C2-C3-C4 -178° | 3.52
3: C1-C2-C3-C4 45° | 7.29
4: C1-C2-C3-C4 33° | 11.54

### CC[C@@H]1CC[C@H]1C#N

1: C1-C2-C3-C4 172° | 0.00
2: C1-C2-C3-C4 -69° | 0.42
3: C1-C2-C3-C4 55° | 5.11
4: C1-C2-C3-C4 -75° | 6.85
5: C1-C2-C3-C4 50° | 11.25

### CC[C@@H]1CC[C@H]1C(C)=O

1: C1-C2-C3-C4 170°; C5-C6-C7-C8 -77° | 0.00
2: C1-C2-C3-C4 -68°; C5-C6-C7-C8 -74° | 0.40
3: C1-C2-C3-C4 -67°; C5-C6-C7-C8 -135° | 2.00
4: C1-C2-C3-C4 172°; C5-C6-C7-C8 69° | 4.57

### CC[C@@H]1CC[C@@H]1C1CC1

1: C1-C2-C3-C4 -76°; C5-C6-C7-C8 165° | 0.00
2: C1-C2-C3-C4 179°; C5-C6-C7-C8 90° | 0.43
3: C1-C2-C3-C4 -68°; C5-C6-C7-C8 -21° | 2.34
4: C1-C2-C3-C4 179°; C5-C6-C7-C8 -32° | 4.99
5: C1-C2-C3-C4 39°; C5-C6-C7-C8 165° | 9.49

### CC[C@@H]1CC[C@H]1CF

1: C1-C2-C3-C4 -68°; C5-C6-C7-F8 52° | 0.00
2: C1-C2-C3-C4 177°; C5-C6-C7-F8 179° | 1.77
3: C1-C2-C3-C4 -74°; C5-C6-C7-F8 168° | 4.50
4: C1-C2-C3-C4 55°; C5-C6-C7-F8 53° | 5.37
5: C1-C2-C3-C4 50°; C5-C6-C7-F8 169° | 8.84

### CC[C@@H]1CC[C@@H]1CO

1: C1-C2-C3-C4 -65°; C5-C6-C7-O8 -176°; C6-C7-O8-H22 63° | 0.00
2: C1-C2-C3-C4 -76°; C5-C6-C7-O8 -176°; C6-C7-O8-H22 -179° | 1.08
3: C1-C2-C3-C4 -67°; C5-C6-C7-O8 69°; C6-C7-O8-H22 59° | 1.64
4: C1-C2-C3-C4 -175°; C5-C6-C7-O8 -174°; C6-C7-O8-H22 -63° | 2.20
5: C1-C2-C3-C4 -179°; C5-C6-C7-O8 -40°; C6-C7-O8-H22 -72° | 6.38